**Enthalpies of homolysis of CN(C)C(Br)NC(=O)c1ccccc1 (calculated, gas phase, 298.15 K, some bonds left out, ±0.03 eV)**

bond: radicals formed; enthalpy of homolysis (eV)
- C-Br: CN(C)[CH]NC(=O)c1ccccc1 + bromine atom ([Br]); 2.943
- C-N: methyl radical ([CH3]) + C[N]C(Br)NC(=O)c1ccccc1; 3.506
- C-N: C[N]C + O=C(N[CH]Br)c1ccccc1; 3.566
- C-N: CN(C)[CH]Br + [NH]C(=O)c1ccccc1; 4.051
- C-H: [CH2]N(C)C(Br)NC(=O)c1ccccc1 + hydrogen atom ([H]); 4.218
- C-H: CN(C)[C](Br)NC(=O)c1ccccc1 + hydrogen atom ([H]); 4.289
- C-C: CN(C)C(Br)N[C]=O + phenyl radical ([c]1ccccc1); 4.435
- C-H: CN(C)C(Br)NC(=O)c1[c]cccc1 + hydrogen atom ([H]); 4.807
- C-H: CN(C)C(Br)NC(=O)c1cc[c]cc1 + hydrogen atom ([H]); 4.899
- C-H: CN(C)C(Br)NC(=O)c1c[c]ccc1 + hydrogen atom ([H]); 4.901